## Effects of one substituent (calculated, isolated molecules, 298.15 K, machine-learned potential, ±0.02 eV)

### Bond dissociation enthalpy

{"substituent": "nitro", "molecule": "CC(C[N+](=O)[O-])C[N+](=O)[O-]", "product": "C[C](C[N+](=O)[O-])C[N+](=O)[O-] + [H]", "bond_dissociation_enthalpy_ev": 4.182}
{"substituent": "acetyl", "molecule": "CC(=O)CC(C)C[N+](=O)[O-]", "product": "C[C](CC(C)=O)C[N+](=O)[O-] + [H]", "bond_dissociation_enthalpy_ev": 4.237}
{"substituent": "carbamoyl", "molecule": "CC(CC(N)=O)C[N+](=O)[O-]", "product": "C[C](CC(N)=O)C[N+](=O)[O-] + [H]", "bond_dissociation_enthalpy_ev": 4.219}
{"substituent": "acetamido", "molecule": "CC(=O)NCC(C)C[N+](=O)[O-]", "product": "C[C](CNC(C)=O)C[N+](=O)[O-] + [H]", "bond_dissociation_enthalpy_ev": 4.228}
{"substituent": "vinyl", "molecule": "C=CCC(C)C[N+](=O)[O-]", "product": "C=CC[C](C)C[N+](=O)[O-] + [H]", "bond_dissociation_enthalpy_ev": 4.194}

{"substituent": "dimethylamino", "molecule": "CN(C)CNCC(C)(C)C", "product": "[CH2]N(C)C + CC(C)(C)C[NH]", "bond_dissociation_enthalpy_ev": 3.308}
{"substituent": "formyl", "molecule": "CC(C)(C)CNCC=O", "product": "CC(C)(C)C[NH] + [CH2]C=O", "bond_dissociation_enthalpy_ev": 3.240}
{"substituent": "chloro", "molecule": "CC(C)(C)CNCCl", "product": "CC(C)(C)C[NH] + [CH2]Cl", "bond_dissociation_enthalpy_ev": 3.716}
{"substituent": "trifluoromethyl", "molecule": "CC(C)(C)CNCC(F)(F)F", "product": "CC(C)(C)C[NH] + [CH2]C(F)(F)F", "bond_dissociation_enthalpy_ev": 3.642}
{"substituent": "benzyl", "molecule": "CC(C)(C)CNCCc1ccccc1", "product": "CC(C)(C)C[NH] + [CH2]Cc1ccccc1", "bond_dissociation_enthalpy_ev": 3.622}

### Proton affinity

{"substituent": "acetyl", "molecule": "CC(=O)c1ncccc1C(C)C", "product": "CC(=O)c1[nH+]cccc1C(C)C", "proton_affinity_ev": 9.776}
{"substituent": "methylthio", "molecule": "CSc1ncccc1C(C)C", "product": "CSc1[nH+]cccc1C(C)C", "proton_affinity_ev": 9.866}
{"substituent": "benzyl", "molecule": "CC(C)c1cccnc1Cc1ccccc1", "product": "CC(C)c1ccc[nH+]c1Cc1ccccc1", "proton_affinity_ev": 10.188}
{"substituent": "trifluoromethyl", "molecule": "CC(C)c1cccnc1C(F)(F)F", "product": "CC(C)c1ccc[nH+]c1C(F)(F)F", "proton_affinity_ev": 9.487}
{"substituent": "methylsulfonyl", "molecule": "CC(C)c1cccnc1S(C)(=O)=O", "product": "CC(C)c1ccc[nH+]c1S(C)(=O)=O", "proton_affinity_ev": 9.549}